Isomers (computed, isolated molecules, 298.15 K):

C6H12O3 (±1.7 kJ/mol):

isomer: ΔH relative to the lowest isomer listed (kJ/mol)
- C[C@H](CCCO)C(=O)O: 0.0
- CC(=O)OCC[C@H](C)O: 8.1
- COC(=O)CC[C@H](C)O: 27.0
- CO[C@H](C)CCC(=O)O: 28.6
- COCC[C@H](C)C(=O)O: 39.0
- CCC[C@H](C)C(=O)OO: 234.8

C12H12O4 (±1.1 kJ/mol):

- O=C(O)C/C=C/C(=O)COc1ccccc1: 0.0
- O=C(O)C/C=C\C(=O)COc1ccccc1: 0.5

C7H13FO (±1.7 kJ/mol):

- CC[C@H]1CCC[C@H](F)O1: 0.0
- CC(=O)[C@H](F)CC(C)C: 14.7
- CC(C)[C@H]1CO[C@H](F)C1: 14.8
- CC[C@H]1OCCC[C@@H]1F: 31.1
- CC(C)(C)[C@H](F)CC=O: 31.2
- CC(C)[C@H]1C[C@H](F)CO1: 41.5
- C=C(C)C[C@H](F)CCO: 81.0
- C=CCC[C@H](F)CCO: 93.5
- C=C[C@H](CF)CCCO: 110.3
- C=C(C)[C@H](F)CCOC: 123.6
- C=C(C)C[C@H](F)COC: 127.5
- COC[C@H](F)CC1CC1: 163.2

C9H15F3O2Si (±3 kJ/mol):

- C=C[C@H](O/C=C/[Si](C)(C)C)OC(F)(F)F: 0.0
- C=CO[C@H](/C=C/[Si](C)(C)C)OC(F)(F)F: 6.3
- C=C(CO/C=C\OC(F)(F)F)[Si](C)(C)C: 35.1

C12H14N2O3 (±1.1 kJ/mol):

- CC(C)CC(=O)/N=C/c1ccc([N+](=O)[O-])cc1: 0.0
- CC(C)CC(=O)/N=C\c1ccc([N+](=O)[O-])cc1: 14.0

C8H11ClO3 (±0.9 kJ/mol):

- OC(O)CC#C[C@H]1COC[C@H]1Cl: 0.0
- OC(O)CC#C[C@H]1COC[C@@H]1Cl: 2.8